## Calculated geometry (gas phase, Å, at the energy minimum)

16
C4H10FP
C -1.572 -0.295 1.416
H -1.672 0.067 2.439
F 0.698 -0.395 -3.197
P -0.414 0.791 0.495
H 0.337 1.384 -2.337
C 1.154 0.306 1.322
H -1.280 -0.286 -1.480
H 1.298 -0.776 1.314
H 2.002 0.784 0.833
H 1.131 0.653 2.355
H -2.555 -0.258 0.949
C -0.282 -0.227 -1.041
H 0.041 -1.242 -0.796
H 1.680 0.439 -1.664
C 0.661 0.385 -2.046
H -1.227 -1.330 1.438

Structure: CP(C)CCF

34
C11H16ClN3O3
C 1.627 -1.382 -2.611
O -0.776 3.877 3.925
H 2.412 -0.678 -2.353
H -0.690 3.673 1.617
O -1.433 -0.923 3.117
H -0.965 -2.633 -0.884
C -0.595 1.192 -3.117
H -0.485 0.752 3.531
H -0.532 -2.721 1.327
H 0.833 -2.126 2.266
H 1.081 -2.722 0.609
C -0.082 1.607 1.215
C -0.349 -2.490 -1.767
C 0.412 0.838 -1.054
H -1.276 1.941 -2.711
H -0.323 1.459 -4.134
C 0.442 -0.500 -0.620
C -0.406 2.736 2.082
H -0.994 -2.132 -2.581
H -1.085 0.215 -3.112
O 0.615 1.151 -2.370
H 0.065 -3.454 -2.063
C -0.075 0.259 1.630
H -1.082 -1.697 3.564
C 0.408 -2.173 1.264
N 0.734 -1.567 -1.485
H -0.671 3.719 4.866
Cl 0.218 3.481 -0.747
N -0.278 -0.076 2.984
H 2.083 -2.347 -2.839
C 0.221 -0.780 0.739
H 1.124 -1.020 -3.514
C 0.190 1.859 -0.138
N -0.368 2.664 3.361

Structure: COc1c(Cl)c(/C=N/O)c(NO)c(C)c1N(C)C